Computed effects of one substituent (gas phase, 298.15 K, ±0.5 kcal/mol)

**Bond dissociation enthalpy**

substituent: molecule, product, bond dissociation enthalpy (kcal/mol)
H: BrC1C=CC1, BrC1[CH]C=C1 + [H], 91.1
4-aminophenyl: Nc1ccc(C2=CC(Br)C2)cc1, Nc1ccc(C2=CC(Br)[CH]2)cc1 + [H], 91.9
methoxymethyl: COCC1=CC(Br)C1, COCC1=CC(Br)[CH]1 + [H], 92.0
mercapto: SC1=CC(Br)C1, SC1=CC(Br)[CH]1 + [H], 92.2
4-pyridyl: BrC1C=C(c2ccncc2)C1, BrC1[CH]C(c2ccncc2)=C1 + [H], 92.3
methylthio: CSC1=CC(Br)C1, CSC1=CC(Br)[CH]1 + [H], 92.8

silyl: NC(O)([SiH3])CO, [NH]C(O)([SiH3])CO + [H], 98.0
methylthio: CSC(N)(O)CO, CSC([NH])(O)CO + [H], 101.1
4-aminophenyl: Nc1ccc(C(N)(O)CO)cc1, [NH]C(O)(CO)c1ccc(N)cc1 + [H], 102.2
H: NC(O)CO, [NH]C(O)CO + [H], 102.3
aminomethyl: NCC(N)(O)CO, [NH]C(O)(CN)CO + [H], 102.9
methyl: CC(N)(O)CO, CC([NH])(O)CO + [H], 103.7
acetoxy: CC(=O)OC(N)(O)CO, CC(=O)OC([NH])(O)CO + [H], 105.9

**Proton affinity**

substituent: molecule, product, proton affinity (kcal/mol)
chloro: N#CCNC(=S)NCl, N#CCNC(=[SH+])NCl, 202.7
4-nitrophenyl: N#CCNC(=S)Nc1ccc([N+](=O)[O-])cc1, N#CCNC(=[SH+])Nc1ccc([N+](=O)[O-])cc1, 207.9
H: N#CCNC(N)=S, N#CCNC(N)=[SH+], 209.3
isopropyl: CC(C)NC(=S)NCC#N, CC(C)NC(=[SH+])NCC#N, 215.4
2-hydroxyethyl: N#CCNC(=S)NCCO, N#CCNC(=[SH+])NCCO, 216.8
benzyl: N#CCNC(=S)NCc1ccccc1, N#CCNC(=[SH+])NCc1ccccc1, 217.2